Distorted molecules, calculated positions (Å), displacements from the relaxed shape (Å), forces (eV/Å, ±0.009) and work on the way back, half of force times distance (eV). Atoms in the order of the SMILES, hydrogens last

**C#CC[C@H]1C(=O)N[C@@H]1Oc1ccccc1**

26
positions, displacements, forces, work
C -1.976 -3.603 -0.685 0.016 0.038 0.027 1.028 0.579 -1.090 -0.005
C -1.134 -3.135 -1.437 0.003 0.042 -0.015 -1.528 -1.648 1.557 0.049
C -0.079 -2.603 -2.231 0.027 -0.039 0.028 -1.601 2.883 -3.301 0.124
C -0.107 -1.015 -2.089 -0.047 0.035 0.024 4.422 -2.232 -2.407 0.172
C -1.452 -0.282 -2.361 -0.065 0.033 0.009 5.070 -3.070 -0.344 0.217
O -2.145 -0.230 -3.273 0.035 0.037 -0.006 -3.845 0.605 -3.870 0.044
N -1.319 0.171 -1.187 0.031 -0.075 -0.070 -4.869 6.469 8.186 0.605
C -0.092 -0.465 -0.691 0.046 -0.024 0.009 -1.007 2.000 -1.514 0.054
O 0.956 0.474 -0.432 -0.004 0.086 0.003 -1.011 -2.645 -2.744 0.116
C 0.872 1.094 0.695 -0.064 0.006 -0.046 3.492 3.578 3.683 0.186
C -0.076 0.998 1.701 0.023 -0.024 0.033 0.025 -1.326 -3.417 0.040
C -0.031 1.773 2.766 -0.009 -0.016 -0.065 1.895 3.191 3.965 0.163
C 1.106 2.653 3.066 0.040 0.040 -0.003 -4.665 -2.209 0.782 0.139
C 2.075 2.639 2.143 -0.024 -0.028 0.011 1.329 1.960 1.236 0.037
C 2.023 1.970 1.012 -0.015 0.060 0.037 -1.540 -3.819 -4.601 0.188
H -2.736 -4.080 -0.120 0.015 -0.011 -0.016 -0.044 0.085 0.086 0.001
H -0.250 -2.763 -3.374 0.053 0.040 -0.070 -0.030 0.029 1.939 0.068
H 0.867 -2.991 -2.058 0.001 -0.001 -0.052 1.656 -0.706 0.773 0.019
H 0.838 -0.576 -2.650 0.071 0.049 0.027 -2.045 -0.787 0.801 0.081
H -2.144 0.906 -0.645 -0.118 0.111 -0.032 3.229 -2.714 -1.832 0.312
H -0.286 -1.115 0.116 0.001 0.038 0.005 0.138 -0.737 0.951 0.012
H -0.901 0.380 1.520 0.057 -0.007 0.009 -1.239 -0.850 0.055 0.032
H -0.837 1.699 3.482 -0.009 -0.036 -0.066 -0.014 0.127 0.117 0.006
H 1.027 3.222 3.981 -0.089 0.015 0.011 0.507 0.124 -0.182 0.023
H 2.904 3.258 2.259 -0.049 -0.047 -0.047 1.429 0.955 0.440 0.068
H 2.847 1.973 0.261 0.020 0.032 0.023 -0.778 0.155 0.733 -0.003

Sum of the work: 2.746 eV. Energy above the relaxed shape: 2.889 eV

**C[C@H](CCN)P(C)(C)=O**

25
positions, displacements, forces, work
C 1.028 -0.445 1.839 0.006 -0.055 0.026 -2.102 5.004 -2.490 0.176
C -0.117 -0.474 0.707 -0.022 0.080 -0.072 -0.368 -3.954 7.795 0.435
C 0.130 -1.458 -0.207 -0.114 0.173 0.060 2.232 -10.883 -5.238 1.226
C 1.462 -1.471 -1.127 -0.015 -0.068 0.009 -2.556 3.225 1.968 0.082
N 1.229 -0.424 -2.069 -0.002 -0.005 0.122 1.955 -8.719 -7.386 0.431
P -0.402 0.935 0.030 0.123 -0.146 -0.073 -5.548 9.053 -0.192 0.995
C -1.353 1.924 1.367 0.038 0.007 -0.079 1.160 -1.077 0.658 0.008
C -1.774 0.814 -1.133 0.015 0.021 0.009 -2.477 -2.191 1.912 0.033
O 0.686 1.761 -0.479 0.043 -0.091 -0.089 1.488 0.232 -0.465 -0.042
H 1.188 -1.380 2.057 -0.139 -0.015 -0.136 1.027 -5.078 1.219 0.116
H 1.909 0.001 1.353 0.019 -0.096 -0.019 -0.256 0.148 0.824 0.017
H 0.608 0.058 2.715 -0.092 -0.155 0.054 0.637 0.312 -0.248 0.060
H -1.080 -0.905 1.241 -0.079 -0.012 -0.054 1.477 1.565 -0.775 0.047
H -0.712 -1.764 -0.970 -0.103 0.029 -0.043 1.252 1.017 1.587 0.084
H 0.303 -2.565 0.395 -0.091 -0.005 0.102 -0.704 2.723 -1.269 0.039
H 1.763 -2.342 -1.631 0.057 0.011 -0.011 -0.388 -1.372 -0.281 0.017
H 2.219 -1.151 -0.481 -0.118 0.005 0.024 1.687 -0.108 1.239 0.085
H 1.993 -0.487 -2.856 0.054 0.014 0.049 -2.069 -0.041 1.716 0.014
H 1.269 0.428 -1.863 -0.026 -0.093 -0.052 0.401 8.580 3.352 0.491
H -1.803 2.841 1.011 -0.050 -0.033 -0.060 0.674 0.414 -0.265 0.016
H -2.210 1.420 1.803 0.024 0.089 -0.004 -0.119 -0.730 -0.183 0.034
H -0.667 2.053 2.242 0.033 -0.055 -0.022 -0.441 0.497 -0.800 0.012
H -2.227 1.761 -1.387 -0.040 0.005 0.075 0.419 0.226 -0.225 0.016
H -1.382 0.242 -1.905 -0.056 -0.053 0.087 0.528 -0.443 -2.222 0.100
H -2.689 0.111 -0.779 -0.088 -0.069 -0.030 2.090 1.600 -0.232 0.144

Sum of the work: 4.635 eV. Energy above the relaxed shape: 4.483 eV

**C/C(=C/N)Cc1ccccc1**

24
positions, displacements, forces, work
C -2.038 -0.837 1.143 0.046 -0.005 -0.029 -3.174 -1.075 0.891 0.083
C -1.337 -1.067 -0.093 0.038 0.001 0.033 -1.438 0.141 -5.146 0.112
C -2.064 -1.059 -1.355 -0.028 -0.031 -0.065 4.925 0.220 6.632 0.288
N -1.475 -1.027 -2.574 0.006 0.066 0.002 1.378 -1.446 -1.956 0.046
C 0.159 -1.265 0.011 0.048 0.014 0.046 -1.056 -0.998 -2.397 0.087
C 0.876 -0.001 0.241 0.004 -0.003 0.006 1.341 1.724 1.008 -0.003
C 1.777 0.139 1.327 -0.013 0.054 0.049 -1.498 -4.379 -0.780 0.128
C 2.528 1.214 1.555 0.035 -0.049 0.039 1.409 4.322 0.438 0.073
C 2.311 2.357 0.774 0.028 -0.017 0.066 -1.339 0.139 -3.428 0.133
C 1.379 2.295 -0.429 0.015 -0.005 -0.094 2.090 0.496 4.493 0.197
C 0.656 1.137 -0.554 -0.007 0.013 0.014 -1.121 -0.867 -2.091 0.016
H -1.973 -1.768 1.715 -0.005 -0.083 -0.130 0.023 0.200 0.534 0.043
H -3.175 -0.655 1.033 -0.026 0.006 0.014 1.731 -0.206 -0.130 0.024
H -1.669 -0.033 1.726 0.004 -0.073 0.039 0.589 0.777 0.578 0.016
H -3.073 -0.937 -1.219 0.031 -0.087 0.068 -2.337 0.350 -0.434 0.066
H -0.528 -1.518 -2.653 0.029 -0.025 -0.041 -1.892 1.032 0.393 0.048
H -2.133 -1.517 -3.154 -0.050 0.024 0.094 0.257 -0.037 -1.066 0.057
H 0.345 -1.963 0.795 0.020 0.024 0.024 0.285 -0.497 0.711 -0.005
H 0.472 -1.809 -0.958 -0.028 -0.073 -0.010 -0.019 0.923 1.324 0.040
H 1.942 -0.794 1.903 -0.012 -0.017 -0.010 -0.124 0.760 -0.153 0.005
H 3.246 1.372 2.376 0.046 0.059 0.044 -0.487 -0.739 -0.363 0.041
H 2.879 3.295 0.848 0.053 0.005 -0.044 -0.209 -0.622 0.412 0.016
H 1.184 3.250 -0.901 -0.008 0.089 0.064 -0.022 -0.407 -0.472 0.033
H -0.072 1.029 -1.408 -0.011 -0.044 -0.035 0.686 0.190 1.002 0.025

Sum of the work: 1.570 eV. Energy above the relaxed shape: 1.647 eV